Reaction thermochemistry, calculated (isolated molecules, 298.15 K, ±3 kJ/mol)

{"reaction": "CC1CCCCC1CN + ClCl → CC1(Cl)CCCCC1CN + Cl", "delta_h_kj_per_mol": -140.1}
{"reaction": "CC1CCCCC1CN + C → CC1CCCCC1C + CN", "delta_h_kj_per_mol": 15.8}
{"reaction": "CC1CCCCC1CN + ClCl → CC1CCCC(Cl)C1CN + Cl", "delta_h_kj_per_mol": -138.7}
{"reaction": "CC1CCCCC1CO + ClCl → CC1C(Cl)CCCC1CO + Cl", "delta_h_kj_per_mol": -135.7}
{"reaction": "CC1CCCCC1CO → CC1CCCCC1C=O + [H][H]", "delta_h_kj_per_mol": 67.6}
{"reaction": "CC1CCCCC1CO + C → CC1CCCCC1C + CO", "delta_h_kj_per_mol": 21.5}
{"reaction": "CC1CCCCC1CO → C=C1CCCCC1C + O", "delta_h_kj_per_mol": 26.4}
{"reaction": "CC1CCCCC1F + ClCl → CC1CCC(Cl)CC1F + Cl", "delta_h_kj_per_mol": -131.4}
{"reaction": "CC1CCCCC1F + ClCl → CC1CCCCC1(F)Cl + Cl", "delta_h_kj_per_mol": -138.9}
{"reaction": "CC1CCCCC1N + ClCl → CC1C(N)CCCC1Cl + Cl", "delta_h_kj_per_mol": -131.5}
{"reaction": "CC1CCCCC1N + ClCl → NC1CCCCC1CCl + Cl", "delta_h_kj_per_mol": -121.4}